Calculated positions (Å), a relaxed molecule. Atoms in the order of the SMILES, hydrogens last

**c1coc([SiH2]CC2CCC2)c1**

| atom | x (Å) | y (Å) | z (Å) |
| --- | --- | --- | --- |
| C1 | -0.759 | -0.899 | -3.342 |
| C2 | -1.078 | 0.391 | -3.075 |
| O3 | -0.193 | 0.937 | -2.207 |
| C4 | 0.734 | -0.035 | -1.899 |
| Si5 | 2.057 | 0.375 | -0.664 |
| C6 | 1.306 | 0.994 | 0.932 |
| C7 | 0.374 | 0.003 | 1.609 |
| C8 | -0.977 | -0.353 | 0.940 |
| C9 | -1.601 | -0.419 | 2.350 |
| C10 | -0.430 | 0.453 | 2.850 |
| C11 | 0.417 | -1.174 | -2.579 |
| H12 | -1.292 | -1.565 | -3.999 |
| H13 | -1.866 | 1.039 | -3.413 |
| H14 | 2.805 | -0.883 | -0.455 |
| H15 | 2.970 | 1.397 | -1.216 |
| H16 | 2.122 | 1.269 | 1.608 |
| H17 | 0.760 | 1.917 | 0.714 |
| H18 | 0.909 | -0.921 | 1.846 |
| H19 | -1.357 | 0.504 | 0.381 |
| H20 | -1.024 | -1.235 | 0.305 |
| H21 | -2.612 | -0.041 | 2.480 |
| H22 | -1.542 | -1.426 | 2.758 |
| H23 | -0.013 | 0.253 | 3.836 |
| H24 | -0.674 | 1.514 | 2.773 |
| H25 | 0.961 | -2.102 | -2.533 |